# Reaction enthalpies from bond strengths (calculated, gas phase, 298.15 K, bond dissociation enthalpies in kcal/mol, ±0.5 kcal/mol)

CCc1ccc(S(C)(=O)=O)nc1 + O (water) -> CO (methanol) + Cc1ccc(S(C)(=O)=O)nc1
Broken: C-C in CCc1ccc(S(C)(=O)=O)nc1 78.0, O-H in O (water) 118.6
Formed: C-O in CO (methanol) 91.8, C-H in Cc1ccc(S(C)(=O)=O)nc1 90.0
ΔH = 196.6 - 181.8 = 14.8 kcal/mol

CSc1ccc(C#N)nn1 + O (water) -> CO (methanol) + N#Cc1ccc(S)nn1
Broken: C-S in CSc1ccc(C#N)nn1 77.0, O-H in O (water) 118.6
Formed: C-O in CO (methanol) 91.8, S-H in N#Cc1ccc(S)nn1 88.5
ΔH = 195.6 - 180.3 = 15.3 kcal/mol